Conformers, computed (isolated molecules, atoms numbered as in the SMILES, hydrogens last, ±0.4 kJ/mol)

CC(=O)CCN(C=O)C[S@](C)=O

conformer	shape	ΔE (kJ/mol)
1	C1-C2-C4-C5 -163°; C2-C4-C5-N6 65°; C4-C5-N6-C7 -113°; C5-N6-C7-O8 -177°; C5-N6-C9-S10 -103°	0.00
2	C1-C2-C4-C5 -178°; C2-C4-C5-N6 178°; C4-C5-N6-C7 95°; C5-N6-C7-O8 179°; C5-N6-C9-S10 88°	5.29
3	C1-C2-C4-C5 170°; C2-C4-C5-N6 -67°; C4-C5-N6-C7 -79°; C5-N6-C7-O8 7°; C5-N6-C9-S10 78°	6.68
4	C1-C2-C4-C5 -169°; C2-C4-C5-N6 79°; C4-C5-N6-C7 95°; C5-N6-C7-O8 1°; C5-N6-C9-S10 94°	6.78
5	C1-C2-C4-C5 -169°; C2-C4-C5-N6 69°; C4-C5-N6-C7 76°; C5-N6-C7-O8 -2°; C5-N6-C9-S10 -99°	8.13

O=C(Oc1ccccc1)[C@H]1CO[C@H]2CCOC[C@@H]21

conformer	shape	ΔE (kJ/mol)
1	O1-C2-O3-C4 -3°; C2-O3-C4-C5 -64°; O1-C2-C10-C11 -12°; O12 on C13 equatorial; C10 on C18 equatorial	0.00
2	O1-C2-O3-C4 -1°; C2-O3-C4-C5 88°; O1-C2-C10-C11 -7°; O12 on C13 equatorial; C10 on C18 equatorial	0.34
3	O1-C2-O3-C4 0°; C2-O3-C4-C5 -127°; O1-C2-C10-C11 -124°; O12 on C13 equatorial; C10 on C18 equatorial	2.44
4	O1-C2-O3-C4 2°; C2-O3-C4-C5 -58°; O1-C2-C10-C11 140°; O12 on C13 equatorial; C10 on C18 equatorial	3.79

O=C(Oc1ccccc1)[C@H]1CO[C@@H]2CCOC[C@H]21

conformer	shape	ΔE (kJ/mol)
1	O1-C2-O3-C4 4°; C2-O3-C4-C5 62°; O1-C2-C10-C11 -91°; O12 on C13 equatorial; C10 on C18 equatorial	0.00
2	O1-C2-O3-C4 1°; C2-O3-C4-C5 -59°; O1-C2-C10-C11 -158°; O12 on C13 equatorial; C10 on C18 equatorial	6.37
3	O1-C2-O3-C4 169°; C2-O3-C4-C5 112°; O1-C2-C10-C11 -34°; O12 on C13 equatorial; C10 on C18 equatorial	14.19
4	O1-C2-O3-C4 175°; C2-O3-C4-C5 103°; O1-C2-C10-C11 -82°; O12 on C13 equatorial; C10 on C18 equatorial	15.79
5	O1-C2-O3-C4 -3°; C2-O3-C4-C5 67°; O1-C2-C10-C11 -27°	17.36

O=C(Oc1ccccc1)[C@H]1CO[C@@H]2CCOC[C@@H]21

conformer	shape	ΔE (kJ/mol)
1	O1-C2-O3-C4 -2°; C2-O3-C4-C5 59°; O1-C2-C10-C11 -30°; O12 on C13 axial; C10 on C18 equatorial	0.00
2	O1-C2-O3-C4 4°; C2-O3-C4-C5 -120°; O1-C2-C10-C11 -101°; O12 on C13 axial; C10 on C18 equatorial	0.71
3	O1-C2-O3-C4 1°; C2-O3-C4-C5 72°; O1-C2-C10-C11 -114°; O12 on C13 equatorial; C10 on C18 axial	3.95
4	O1-C2-O3-C4 -2°; C2-O3-C4-C5 125°; O1-C2-C10-C11 -9°; O12 on C13 equatorial; C10 on C18 axial	4.22
5	O1-C2-O3-C4 -1°; C2-O3-C4-C5 -68°; O1-C2-C10-C11 -127°	12.96

CO[C@](O)(CB(O)O)c1ccc(N)cc1

conformer	shape	ΔE (kJ/mol)
1	C1-O2-C3-O4 -66°; O2-C3-O4-H19 -51°; O2-C3-C5-B6 175°; C3-C5-B6-O7 150°; C5-B6-O7-H22 178°; hydrogen bond O8-H···O4 1.99 Å	0.00
2	C1-O2-C3-O4 66°; O2-C3-O4-H19 61°; O2-C3-C5-B6 177°; C3-C5-B6-O7 -43°; C5-B6-O7-H22 5°; hydrogen bond O7-H···O4 1.96 Å	2.84
3	C1-O2-C3-O4 -61°; O2-C3-O4-H19 -64°; O2-C3-C5-B6 176°; C3-C5-B6-O7 -142°; C5-B6-O7-H22 -177°	4.48
4	C1-O2-C3-O4 175°; O2-C3-O4-H19 64°; O2-C3-C5-B6 51°; C3-C5-B6-O7 -144°; C5-B6-O7-H22 -178°; hydrogen bond O8-H···O4 1.96 Å	8.95
5	C1-O2-C3-O4 -57°; O2-C3-O4-H19 83°; O2-C3-C5-B6 174°; C3-C5-B6-O7 -43°; C5-B6-O7-H22 3°; hydrogen bond O7-H···O4 1.97 Å	14.55

N=C(Cl)CC=O

conformer	shape	ΔE (kJ/mol)
1	N1-C2-C4-C5 -105°; C2-C4-C5-O6 5°	0.00
2	N1-C2-C4-C5 -112°; C2-C4-C5-O6 142°	1.08
3	N1-C2-C4-C5 0°; C2-C4-C5-O6 1°; hydrogen bond N1-H···O6 2.05 Å	7.36
4	N1-C2-C4-C5 -112°; C2-C4-C5-O6 128°	12.66
5	N1-C2-C4-C5 -117°; C2-C4-C5-O6 -142°	14.75